Computed conformers (isolated molecules, atoms numbered as in the SMILES, hydrogens last, machine-learned potential, ±0.1 kcal/mol)

Clc1ccc([C@H]2CCN=N2)cc1

| conformer | shape | relative energy (kcal/mol) |
| --- | --- | --- |
| 1 | C4-C5-C6-C7 -75° | 0.00 |
| 2 | C4-C5-C6-C7 -82° | 0.33 |

CSc1ccc(-c2ccc(Cl)cc2)s1

| conformer | shape | relative energy (kcal/mol) |
| --- | --- | --- |
| 1 | C1-S2-C3-C4 -100°; C5-C6-C7-C8 -154° | 0.00 |
| 2 | C1-S2-C3-C4 -105°; C5-C6-C7-C8 -28° | 0.02 |

O=S(=O)(c1ccccc1)c1ccccc1/C=N\O

| conformer | shape | relative energy (kcal/mol) |
| --- | --- | --- |
| 1 | O1-S2-C4-C5 -35°; O1-S2-C10-C11 6°; C14-C15-C16-N17 51°; C16-N17-O18-H29 177° | 0.00 |
| 2 | O1-S2-C4-C5 -142°; O1-S2-C10-C11 -5°; C14-C15-C16-N17 -54°; C16-N17-O18-H29 -177° | 0.01 |
| 3 | O1-S2-C4-C5 -1°; O1-S2-C10-C11 138°; C14-C15-C16-N17 -42°; C16-N17-O18-H29 -175° | 1.56 |

CP(C)CC(=O)OC(=O)CN

| conformer | shape | relative energy (kcal/mol) |
| --- | --- | --- |
| 1 | C1-P2-C4-C5 53°; P2-C4-C5-O6 -86°; C4-C5-O7-C8 -149°; C5-O7-C8-O9 30°; O7-C8-C10-N11 -173° | 0.00 |
| 2 | C1-P2-C4-C5 -45°; P2-C4-C5-O6 -82°; C4-C5-O7-C8 -174°; C5-O7-C8-O9 99°; O7-C8-C10-N11 179° | 0.29 |
| 3 | C1-P2-C4-C5 55°; P2-C4-C5-O6 -82°; C4-C5-O7-C8 160°; C5-O7-C8-O9 141°; O7-C8-C10-N11 -29° | 1.61 |
| 4 | C1-P2-C4-C5 68°; P2-C4-C5-O6 -76°; C4-C5-O7-C8 -16°; C5-O7-C8-O9 -11°; O7-C8-C10-N11 177° | 1.92 |
| 5 | C1-P2-C4-C5 -92°; P2-C4-C5-O6 -110°; C4-C5-O7-C8 -167°; C5-O7-C8-O9 -147°; O7-C8-C10-N11 163° | 2.48 |

C[S@](=O)C[C@](C)(N)O

| conformer | shape | relative energy (kcal/mol) |
| --- | --- | --- |
| 1 | C1-S2-C4-C5 156°; S2-C4-C5-C6 171°; C4-C5-N7-H17 170°; C4-C5-O8-H19 53°; hydrogen bond O8-H···O3 1.93 Å | 0.00 |
| 2 | C1-S2-C4-C5 171°; S2-C4-C5-C6 55°; C4-C5-N7-H17 165°; C4-C5-O8-H19 85°; hydrogen bond N7-H···O3 2.09 Å | 1.56 |
| 3 | C1-S2-C4-C5 93°; S2-C4-C5-C6 -64°; C4-C5-N7-H17 176°; C4-C5-O8-H19 -58°; hydrogen bond O8-H···O3 1.89 Å | 2.00 |
| 4 | C1-S2-C4-C5 167°; S2-C4-C5-C6 51°; C4-C5-N7-H17 62°; C4-C5-O8-H19 165°; hydrogen bond N7-H···O3 2.26 Å | 2.62 |
| 5 | C1-S2-C4-C5 159°; S2-C4-C5-C6 170°; C4-C5-N7-H17 50°; C4-C5-O8-H19 51°; hydrogen bond O8-H···O3 1.92 Å | 3.48 |

O=C(O)CC(=O)SCc1ccco1

| conformer | shape | relative energy (kcal/mol) |
| --- | --- | --- |
| 1 | O1-C2-O3-H14 -3°; O1-C2-C4-C5 108°; C2-C4-C5-O6 -22°; C4-C5-S7-C8 173°; C5-S7-C8-C9 -81° | 0.00 |
| 2 | O1-C2-O3-H14 2°; O1-C2-C4-C5 -128°; C2-C4-C5-O6 -110°; C4-C5-S7-C8 -174°; C5-S7-C8-C9 80° | 0.38 |
| 3 | O1-C2-O3-H14 -175°; O1-C2-C4-C5 151°; C2-C4-C5-O6 39°; C4-C5-S7-C8 -177°; C5-S7-C8-C9 178°; hydrogen bond O3-H···O6 1.80 Å | 0.63 |
| 4 | O1-C2-O3-H14 0°; O1-C2-C4-C5 -6°; C2-C4-C5-O6 -85°; C4-C5-S7-C8 -176°; C5-S7-C8-C9 -179° | 1.39 |
| 5 | O1-C2-O3-H14 -3°; O1-C2-C4-C5 102°; C2-C4-C5-O6 -10°; C4-C5-S7-C8 177°; C5-S7-C8-C9 -173° | 1.42 |